Computed conformers (gas phase, atoms numbered as in the SMILES, hydrogens last, from a machine-learned potential, ±0.4 kJ/mol)

**CCO[C@H]1CN[C@@H]2CCCCNC[C@H]21**

| conformer | shape | ΔE (kJ/mol) |
| --- | --- | --- |
| 1 | C1-C2-O3-C4 174°; C2-O3-C4-C5 158° | 0.00 |
| 2 | C1-C2-O3-C4 84°; C2-O3-C4-C5 83° | 6.56 |
| 3 | C1-C2-O3-C4 178°; C2-O3-C4-C5 80° | 9.07 |
| 4 | C1-C2-O3-C4 85°; C2-O3-C4-C5 83° | 10.79 |
| 5 | C1-C2-O3-C4 -180°; C2-O3-C4-C5 137° | 11.10 |

**CC(=O)N[C@H](O)CC1CCC1**

| conformer | shape | ΔE (kJ/mol) |
| --- | --- | --- |
| 1 | C1-C2-N4-C5 178°; C2-N4-C5-O6 -60°; N4-C5-O6-H17 62°; N4-C5-C7-C8 64°; C5-C7-C8-C9 178°; hydrogen bond O6-H···O3 2.16 Å | 0.00 |
| 2 | C1-C2-N4-C5 174°; C2-N4-C5-O6 -58°; N4-C5-O6-H17 62°; N4-C5-C7-C8 -62°; C5-C7-C8-C9 -177°; hydrogen bond O6-H···O3 2.15 Å | 0.59 |
| 3 | C1-C2-N4-C5 177°; C2-N4-C5-O6 -61°; N4-C5-O6-H17 63°; N4-C5-C7-C8 -68°; C5-C7-C8-C9 -75°; hydrogen bond O6-H···O3 2.21 Å | 4.47 |
| 4 | C1-C2-N4-C5 176°; C2-N4-C5-O6 -58°; N4-C5-O6-H17 62°; N4-C5-C7-C8 -174°; C5-C7-C8-C9 -83°; hydrogen bond O6-H···O3 2.14 Å | 5.74 |
| 5 | C1-C2-N4-C5 -177°; C2-N4-C5-O6 54°; N4-C5-O6-H17 -60°; N4-C5-C7-C8 -59°; C5-C7-C8-C9 -179°; hydrogen bond O6-H···O3 2.10 Å | 7.23 |

**OOCCCl**

| conformer | shape | ΔE (kJ/mol) |
| --- | --- | --- |
| 1 | H6-O1-O2-C3 120°; O1-O2-C3-C4 68°; O2-C3-C4-Cl5 177° | 0.00 |
| 2 | H6-O1-O2-C3 120°; O1-O2-C3-C4 -64°; O2-C3-C4-Cl5 -57° | 0.49 |
| 3 | H6-O1-O2-C3 126°; O1-O2-C3-C4 66°; O2-C3-C4-Cl5 65° | 2.89 |
| 4 | H6-O1-O2-C3 -85°; O1-O2-C3-C4 94°; O2-C3-C4-Cl5 -66° | 4.18 |
| 5 | H6-O1-O2-C3 -118°; O1-O2-C3-C4 -179°; O2-C3-C4-Cl5 -70° | 5.04 |